Geometry and vibrations, computed (isolated molecules, Å, at the energy minimum)

**N#CCCOC(=O)/C=C/C(=O)O, C7H7NO4**

19
C7H7NO4
N -2.0538 4.6647 -1.8415
C -1.4750 3.8344 -1.2837
C -0.7892 2.7565 -0.5749
C -1.7138 1.5530 -0.4300
O -1.0981 0.5527 0.3872
C -0.1901 -0.2220 -0.2354
O 0.1262 -0.0934 -1.3906
C 0.3509 -1.2369 0.6969
C 1.2574 -2.1185 0.2750
C 1.7918 -3.1342 1.2126
O 1.4824 -3.2443 2.3700
O 2.6837 -3.9363 0.6040
H -0.4908 3.1135 0.4097
H 0.1038 2.4751 -1.1294
H -2.6247 1.8259 0.0928
H -1.9541 1.1355 -1.4046
H -0.0071 -1.2469 1.7163
H 1.6147 -2.1117 -0.7445
H 2.9858 -4.5669 1.2700

Frequencies (harmonic, cm-1): 32, 41, 52, 92, 118, 141, 147, 184, 255, 297, 331, 373, 432, 501, 568, 588, 629, 682, 732, 790, 796, 913, 914, 958, 980, 1012, 1051, 1071, 1108, 1156, 1212, 1265, 1279, 1313, 1335, 1345, 1397, 1434, 1487, 1503, 1713, 1786, 1807, 2302, 3076, 3097, 3130, 3164, 3214, 3216, 3772
Zero-point energy: 3.768 eV
Entropy at 298.15 K (vibrations below 60 cm^-1 counted as 60): 464.3 J/(mol K)
Rotational constants (GHz): 4.060, 0.284, 0.274

**N#CCCOC(=O)/C=C/Cc1ccccc1, C13H13NO2**

29
C13H13NO2
N 2.9078 -0.7287 -6.3398
C 2.2924 -0.7750 -5.3625
C 1.5361 -0.7921 -4.1127
C 2.0698 0.2675 -3.1543
O 1.2492 0.3361 -1.9882
C 1.4825 -0.6230 -1.0630
O 2.3034 -1.4948 -1.2119
C 0.6091 -0.4375 0.1100
C 0.6985 -1.2833 1.1384
C -0.1131 -1.2168 2.3973
C -1.0928 -0.0788 2.4499
C -0.7041 1.1683 2.9366
C -1.5964 2.2343 2.9517
C -2.8927 2.0647 2.4777
C -3.2902 0.8246 1.9901
C -2.3936 -0.2385 1.9758
H 1.6207 -1.7762 -3.6565
H 0.4871 -0.5973 -4.3311
H 2.0166 1.2547 -3.6029
H 3.0953 0.0414 -2.8728
H -0.0803 0.3944 0.0965
H 1.4215 -2.0885 1.0646
H 0.5781 -1.1565 3.2418
H -0.6371 -2.1690 2.5133
H 0.3047 1.3035 3.3055
H -1.2813 3.1941 3.3361
H -3.5881 2.8915 2.4919
H -4.2968 0.6835 1.6230
H -2.7065 -1.2026 1.5955

Frequencies (harmonic, cm-1): 23, 27, 41, 42, 56, 103, 141, 152, 183, 199, 226, 325, 334, 349, 374, 410, 434, 458, 501, 558, 620, 629, 691, 711, 734, 769, 794, 826, 844, 860, 929, 950, 951, 963, 988, 1000, 1007, 1019, 1021, 1051, 1062, 1076, 1101, 1108, 1173, 1196, 1200, 1206, 1233, 1264, 1305, 1315, 1334, 1338, 1344, 1363, 1380, 1432, 1473, 1486, 1489, 1502, 1535, 1634, 1656, 1705, 1778, 2301, 3029, 3064, 3076, 3094, 3130, 3160, 3161, 3172, 3172, 3188, 3197, 3207, 3209
Zero-point energy: 6.332 eV
Entropy at 298.15 K (vibrations below 60 cm^-1 counted as 60): 526.2 J/(mol K)
Rotational constants (GHz): 1.236, 0.185, 0.174

**N#CCCOC(=O)/C=C/Oc1ccccc1, C12H11NO3**

27
C12H11NO3
N -1.5151 -0.0792 -2.4771
C -2.5250 0.0694 -1.9344
C -3.7667 0.2567 -1.1821
C -3.7595 -0.5922 0.0868
O -2.5301 -0.4180 0.7817
C -2.3918 0.7708 1.4289
O -3.3243 1.5093 1.6365
C -1.0046 1.0533 1.7815
C -0.0077 0.3622 1.2154
O 1.2792 0.6432 1.4868
C 2.2326 0.1435 0.6153
C 3.4716 -0.1492 1.1689
C 4.4845 -0.6222 0.3464
C 4.2580 -0.8020 -1.0156
C 3.0140 -0.4968 -1.5524
C 1.9891 -0.0130 -0.7429
H -3.8565 1.3096 -0.9195
H -4.6163 -0.0115 -1.8089
H -3.8013 -1.6504 -0.1524
H -4.5990 -0.3146 0.7191
H -0.8220 1.8990 2.4250
H -0.1915 -0.4544 0.5303
H 3.6215 -0.0064 2.2289
H 5.4502 -0.8550 0.7717
H 5.0476 -1.1731 -1.6522
H 2.8315 -0.6219 -2.6099
H 1.0317 0.2430 -1.1759

Frequencies (harmonic, cm-1): 27, 36, 44, 55, 68, 133, 151, 169, 198, 253, 277, 305, 336, 371, 399, 420, 437, 503, 549, 580, 606, 622, 705, 720, 750, 773, 814, 842, 847, 855, 872, 921, 928, 984, 992, 1004, 1017, 1018, 1044, 1102, 1103, 1108, 1170, 1185, 1199, 1247, 1256, 1262, 1295, 1318, 1334, 1351, 1362, 1365, 1418, 1478, 1492, 1499, 1530, 1641, 1645, 1696, 1778, 2297, 3076, 3093, 3127, 3158, 3187, 3191, 3200, 3203, 3210, 3216, 3232
Zero-point energy: 5.681 eV
Entropy at 298.15 K (vibrations below 60 cm^-1 counted as 60): 513.5 J/(mol K)
Rotational constants (GHz): 1.035, 0.270, 0.224

**N#CCCOC(=O)/C=C\[SiH3], C6H9NO2Si**

19
C6H9NO2Si
N -1.5825 -0.5852 -3.8706
C -1.3540 -1.1414 -2.8836
C -1.0454 -1.8472 -1.6405
C 0.4337 -1.7661 -1.2916
O 0.8513 -0.4102 -1.1128
C 0.5315 0.1381 0.0716
O -0.0658 -0.4535 0.9432
C 0.9935 1.5331 0.1779
C 0.7857 2.2185 1.3103
Si -0.0637 1.5660 2.8545
H -1.6391 -1.4283 -0.8303
H -1.3272 -2.8939 -1.7535
H 0.6215 -2.3292 -0.3808
H 1.0479 -2.1443 -2.1028
H 1.4920 1.9497 -0.6865
H 1.1488 3.2408 1.3287
H 0.6632 0.4282 3.4385
H -1.4768 1.2399 2.6073
H -0.0148 2.6850 3.8209

Frequencies (harmonic, cm-1): 29, 55, 71, 104, 143, 187, 265, 280, 296, 353, 368, 407, 502, 568, 588, 649, 680, 721, 781, 840, 845, 874, 929, 943, 966, 990, 1016, 1026, 1074, 1106, 1172, 1243, 1265, 1310, 1373, 1394, 1430, 1477, 1497, 1639, 1759, 2236, 2272, 2279, 2302, 3074, 3094, 3128, 3148, 3161, 3195
Zero-point energy: 3.788 eV
Entropy at 298.15 K (vibrations below 60 cm^-1 counted as 60): 440.2 J/(mol K)
Rotational constants (GHz): 2.549, 0.508, 0.493

**N#CCOC(=O)/C=C/B(O)O, C5H6BNO4**

17
C5H6BNO4
N 3.4592 2.4450 1.6637
C 2.6012 2.6072 0.9074
C 1.5052 2.8476 -0.0395
O 0.4157 1.9622 0.1896
C 0.6102 0.7045 -0.2878
O 1.6106 0.3748 -0.8669
C -0.5601 -0.1509 0.0050
C -0.5637 -1.4425 -0.3442
B -1.7822 -2.3785 -0.0488
O -2.8770 -1.8434 0.5497
O -1.7931 -3.7044 -0.3663
H 1.1126 3.8477 0.1126
H 1.8820 2.7383 -1.0537
H -1.3973 0.3091 0.5112
H 0.3288 -1.8096 -0.8430
H -3.5662 -2.4959 0.6898
H -0.9860 -4.0111 -0.7787

Frequencies (harmonic, cm-1): 30, 43, 62, 95, 123, 145, 221, 259, 288, 325, 363, 469, 493, 520, 550, 596, 625, 722, 741, 832, 891, 919, 940, 1011, 1028, 1033, 1046, 1073, 1186, 1259, 1315, 1336, 1380, 1408, 1446, 1476, 1687, 1797, 2303, 3097, 3141, 3161, 3204, 3862, 3895
Zero-point energy: 3.248 eV
Entropy at 298.15 K (vibrations below 60 cm^-1 counted as 60): 448.7 J/(mol K)
Rotational constants (GHz): 3.145, 0.396, 0.382

**N#CCOC(=O)/C=C\B(O)O, C5H6BNO4**

17
C5H6BNO4
N 0.9375 -1.7684 -3.6868
C 0.1462 -1.0299 -3.2835
C -0.8595 -0.0757 -2.8033
O -0.3163 0.7992 -1.8185
C -0.1963 0.2595 -0.5848
O -0.5368 -0.8796 -0.3580
C 0.3741 1.2498 0.3457
C 0.5955 1.0582 1.6567
B 0.3529 -0.1829 2.6069
O -0.1415 -1.3845 2.2500
O 0.6973 0.0489 3.9051
H -1.1724 0.5625 -3.6231
H -1.7100 -0.6223 -2.4036
H 0.6138 2.1954 -0.1213
H 1.0200 1.9184 2.1653
H -0.3443 -1.4232 1.3031
H 0.5399 -0.7254 4.4500

Frequencies (harmonic, cm-1): 28, 48, 80, 96, 172, 225, 240, 304, 306, 329, 377, 458, 531, 552, 625, 648, 717, 746, 788, 812, 855, 920, 938, 1041, 1041, 1047, 1066, 1140, 1213, 1232, 1315, 1347, 1406, 1452, 1472, 1479, 1673, 1768, 2305, 3100, 3144, 3164, 3190, 3647, 3856
Zero-point energy: 3.279 eV
Entropy at 298.15 K (vibrations below 60 cm^-1 counted as 60): 434.5 J/(mol K)
Rotational constants (GHz): 2.734, 0.501, 0.457